Computed reaction enthalpies from bond strengths (gas phase, 298.15 K, bond dissociation enthalpies in kJ/mol, from a machine-learned potential, ±2 kJ/mol)

CC(=O)CCC(Br)CN + chloromethane (CCl) -> CC(Br)CN + CC(=O)CCCl: ΔH -1 kJ/mol
  broken: C-C in CC(=O)CCC(Br)CN 380, C-Cl in chloromethane (CCl) 350
  formed: C-C in CC(Br)CN 378, C-Cl in CC(=O)CCCl 353

CC(=O)OC(CN)Cc1ccc(C)cc1 + hydrogen peroxide (OO) -> CC(=O)OC(O)Cc1ccc(C)cc1 + NCO: ΔH -256 kJ/mol
  broken: C-C in CC(=O)OC(CN)Cc1ccc(C)cc1 352, O-O in hydrogen peroxide (OO) 210
  formed: C-O in CC(=O)OC(O)Cc1ccc(C)cc1 431, C-O in NCO 387